**Computed conformers (isolated molecules, atoms numbered as in the SMILES, hydrogens last, from a machine-learned potential, ±0.1 kcal/mol)**

COCCOC(=O)Cc1ccc([N+](=O)[O-])cc1

| conformer | shape | relative energy (kcal/mol) |
| --- | --- | --- |
| 1 | C1-O2-C3-C4 -173°; O2-C3-C4-O5 64°; C3-C4-O5-C6 79°; C4-O5-C6-O7 9°; O5-C6-C8-C9 85° | 0.00 |
| 2 | C1-O2-C3-C4 -76°; O2-C3-C4-O5 -64°; C3-C4-O5-C6 96°; C4-O5-C6-O7 8°; O5-C6-C8-C9 57° | 0.92 |
| 3 | C1-O2-C3-C4 180°; O2-C3-C4-O5 -67°; C3-C4-O5-C6 172°; C4-O5-C6-O7 6°; O5-C6-C8-C9 84° | 1.04 |
| 4 | C1-O2-C3-C4 178°; O2-C3-C4-O5 -70°; C3-C4-O5-C6 180°; C4-O5-C6-O7 3°; O5-C6-C8-C9 91° | 1.37 |

COCOC(=O)CC#N

| conformer | shape | relative energy (kcal/mol) |
| --- | --- | --- |
| 1 | C1-O2-C3-O4 67°; O2-C3-O4-C5 83°; C3-O4-C5-O6 10°; O4-C5-C7-C8 51° | 0.00 |
| 2 | C1-O2-C3-O4 -77°; O2-C3-O4-C5 101°; C3-O4-C5-O6 0°; O4-C5-C7-C8 -177° | 0.56 |
| 3 | C1-O2-C3-O4 -70°; O2-C3-O4-C5 -176°; C3-O4-C5-O6 1°; O4-C5-C7-C8 38° | 0.57 |
| 4 | C1-O2-C3-O4 72°; O2-C3-O4-C5 179°; C3-O4-C5-O6 0°; O4-C5-C7-C8 -176° | 1.19 |
| 5 | C1-O2-C3-O4 -71°; O2-C3-O4-C5 180°; C3-O4-C5-O6 -1°; O4-C5-C7-C8 -111° | 2.01 |

COCOC(=O)CC(=O)OC

| conformer | shape | relative energy (kcal/mol) |
| --- | --- | --- |
| 1 | C1-O2-C3-O4 -73°; O2-C3-O4-C5 103°; C3-O4-C5-O6 4°; O4-C5-C7-C8 86°; C5-C7-C8-O9 0° | 0.00 |
| 2 | C1-O2-C3-O4 -73°; O2-C3-O4-C5 146°; C3-O4-C5-O6 9°; O4-C5-C7-C8 76°; C5-C7-C8-O9 2° | 0.67 |
| 3 | C1-O2-C3-O4 71°; O2-C3-O4-C5 178°; C3-O4-C5-O6 -1°; O4-C5-C7-C8 179°; C5-C7-C8-O9 97° | 1.38 |
| 4 | C1-O2-C3-O4 -70°; O2-C3-O4-C5 -175°; C3-O4-C5-O6 -2°; O4-C5-C7-C8 -46°; C5-C7-C8-O9 126° | 1.40 |